Tautomers, computed (isolated molecules, 298.15 K, ±1.5 kJ/mol)

tautomer A	tautomer B	ΔH (A to B) (kJ/mol)	ΔG (A to B) (kJ/mol)
N#CCCC(N)=NO	N#CCCC(N)N=O	106.4	103.0
N#CCCC(N)=NO	N#CCCC(=N)NO	46.8	44.4
N#CC1CC(C=O)CO1	N#CC1CC(=CO)CO1	33.9	32.7
CSCNC(=O)CS	CSCNC(O)C=S	125.8	127.4
CSCNC(=O)CS	CSCNC(O)=CS	90.8	92.5
CSCNC(=O)CS	CSCN=C(O)CS	54.2	56.0
N#CCNC(=O)OCN	N#CCN=C(O)OCN	70.6	71.6
C#Cc1ncc(S)cn1	C#CC1=NCC(=S)C=N1	113.3	114.7
O=C(O)CN=CCO	OCC=NC=C(O)O	64.7	65.7